**Computed bond lengths and angles of O=C(CCO)SCc1ccc([N+](=O)[O-])cc1 (gas phase, atoms numbered as in the SMILES, hydrogens last)**

bond: length (Å)
- O1=C2: 1.212
- C2-C3: 1.509
- C3-C4: 1.522
- C4-O5: 1.411
- C2-S6: 1.769
- S6-C7: 1.815
- C7-C8: 1.500
- C8:C9: 1.396
- C9:C10: 1.386
- C10:C11: 1.387
- C11-N12: 1.468
- N12=O13: 1.222
- N12-O14: 1.222
- C11:C15: 1.385
- C15:C16: 1.389
- C16:C8: 1.394

angle: value (degrees)
- O1-C2-C3: 123.6
- O1-C2-S6: 122.8
- C3-C2-S6: 113.6
- C2-C3-C4: 111.7
- C3-C4-O5: 112.2
- C2-S6-C7: 99.5
- S6-C7-C8: 112.7
- C7-C8-C9: 120.2
- C7-C8-C16: 120.4
- C9-C8-C16: 119.4
- C8-C9-C10: 120.8
- C9-C10-C11: 118.3
- C10-C11-N12: 118.8
- C10-C11-C15: 122.3